Conformers (computed, gas phase, atoms numbered as in the SMILES, hydrogens last, ±0.004 eV):

**C#C/C=C/C=N\C=C**

conformer	shape	ΔE (eV)
1	C3-C4-C5-N6 -179°; C5-N6-C7-C8 -179°	0.000
2	C3-C4-C5-N6 36°; C5-N6-C7-C8 -159°	0.144

**C#C/C=C\C=N/C=C**

conformer	shape	ΔE (eV)
1	C3-C4-C5-N6 180°; C5-N6-C7-C8 178°	0.000
2	C3-C4-C5-N6 55°; C5-N6-C7-C8 -173°	0.146

**C#C/C=C/C=N\C=O**

conformer	shape	ΔE (eV)
1	C3-C4-C5-N6 178°; C5-N6-C7-O8 66°	0.000
2	C3-C4-C5-N6 -32°; C5-N6-C7-O8 90°	0.131

**C#C/C=C/C=N/CC**

conformer	shape	ΔE (eV)
1	C3-C4-C5-N6 -180°; C5-N6-C7-C8 -120°	0.000
2	C3-C4-C5-N6 180°; C5-N6-C7-C8 180°	0.078
3	C3-C4-C5-N6 0°; C5-N6-C7-C8 119°	0.096
4	C3-C4-C5-N6 -1°; C5-N6-C7-C8 -179°	0.180

**C#C/C=C/C=N\CC**

conformer	shape	ΔE (eV)
1	C3-C4-C5-N6 -180°; C5-N6-C7-C8 91°	0.000
2	C3-C4-C5-N6 180°; C5-N6-C7-C8 -180°	0.004
3	C3-C4-C5-N6 38°; C5-N6-C7-C8 148°	0.152
4	C3-C4-C5-N6 -45°; C5-N6-C7-C8 109°	0.161

**C#C/C=C\C=N/CC**

conformer	shape	ΔE (eV)
1	C3-C4-C5-N6 180°; C5-N6-C7-C8 92°	0.000
2	C3-C4-C5-N6 -180°; C5-N6-C7-C8 -180°	0.002